**Conformers of NC[C@]1(C(N)=O)CO[C@H]2[C@@H](C1)[C@@H]2S(N)(=O)=O (computed, gas phase, atoms numbered as in the SMILES, hydrogens last, from a machine-learned potential, ±0.4 kJ/mol)**

conformer	shape	energy above the lowest (kJ/mol)
1	H17-N1-C2-C3 180°; N1-C2-C3-C4 -74°; C2-C3-C4-N5 -122°; C3-C4-N5-H21 -175°; C10-C12-S13-N14 -156°; hydrogen bond N1-H···O6 2.17 Å; hydrogen bond N5-H···O8 2.02 Å	0.0
2	H17-N1-C2-C3 152°; N1-C2-C3-C4 -180°; C2-C3-C4-N5 -128°; C3-C4-N5-H21 -174°; C10-C12-S13-N14 80°; hydrogen bond N5-H···O8 2.02 Å	1.4
3	H17-N1-C2-C3 -69°; N1-C2-C3-C4 -65°; C2-C3-C4-N5 27°; C3-C4-N5-H21 173°; C10-C12-S13-N14 -147°; hydrogen bond N5-H···N1 1.99 Å	2.3
4	H17-N1-C2-C3 86°; N1-C2-C3-C4 65°; C2-C3-C4-N5 -51°; C3-C4-N5-H21 177°; C10-C12-S13-N14 82°; hydrogen bond N5-H···N1 2.00 Å	3.2
5	H17-N1-C2-C3 -105°; N1-C2-C3-C4 58°; C2-C3-C4-N5 -65°; C3-C4-N5-H21 176°; C10-C12-S13-N14 -154°; hydrogen bond N5-H···N1 2.13 Å	6.3